**Computed electron affinities of radicals (isolated molecules, 298.15 K, machine-learned potential, ±1.9 kJ/mol)**

radical,anion,electron affinity (kJ/mol)
[NH]C1CCN(N)C1,[NH-]C1CCN(N)C1,97.8
[NH]N1CCC(N)C1,[NH-]N1CCC(N)C1,20.1
CN(C)N[CH]C(=O)O,CN(C)N[CH-]C(=O)O,130.9
CCC([NH])(O)CC1CO1,CCC([NH-])(O)CC1CO1,158.1
CCC(N)([O])CC1CO1,CCC(N)([O-])CC1CO1,219.1
[C]#CN1CC(CC)C1,[C-]#CN1CC(CC)C1,187.2